Bonds broken and formed (calculated, gas phase, 298.15 K, bond dissociation enthalpies in kJ/mol, machine-learned potential, ±2 kJ/mol):

CC[SiH3] + BrBr (bromine) -> CC[SiH2]Br + Br (hydrogen bromide): ΔH -190 kJ/mol
  broken: Si-H in CC[SiH3] 387, Br-Br in BrBr (bromine) 192
  formed: Si-Br in CC[SiH2]Br 404, H-Br in Br (hydrogen bromide) 365

C#CN1CCC(F)CC1 + ClCl (chlorine) -> FC1CCN(Cl)CC1 + C#CCl (chloroacetylene): ΔH 17 kJ/mol
  broken: N-C in C#CN1CCC(F)CC1 481, Cl-Cl in ClCl (chlorine) 242
  formed: N-Cl in FC1CCN(Cl)CC1 247, C-Cl in C#CCl (chloroacetylene) 459

O=C(O)OCCF + CCl (chloromethane) -> CCOC(=O)O + FCCl: ΔH -5 kJ/mol
  broken: C-C in O=C(O)OCCF 382, C-Cl in CCl (chloromethane) 350
  formed: C-C in CCOC(=O)O 382, C-Cl in FCCl 355